Electron affinities of radicals, computed (isolated molecules, 298.15 K, machine-learned potential, ±0.02 eV)

radical: anion, electron affinity (eV)
[O]c1ncsn1: [O-]c1ncsn1, 2.976
[C]#CCC(CC=O)C1CC1: [C-]#CCC(CC=O)C1CC1, 3.159
C#CCC([CH]C=O)C1CC1: C#CCC([CH-]C=O)C1CC1, 1.996
[CH2]C(=O)CNC(=O)OCCN: [CH2-]C(=O)CNC(=O)OCCN, 2.390
CC(=O)[CH]NC(=O)OCCN: CC(=O)[CH-]NC(=O)OCCN, 1.813
CC(=O)C[N]C(=O)OCCN: CC(=O)C[N-]C(=O)OCCN, 3.175
CC(=O)CNC(=O)OCC[NH]: CC(=O)CNC(=O)OCC[NH-], 1.113
O=C([CH]Cc1ccccc1)CC1CC1: O=C([CH-]Cc1ccccc1)CC1CC1, 2.020
O=C([CH]C1CC1)CCc1ccccc1: O=C([CH-]C1CC1)CCc1ccccc1, 1.807
[CH2]S(=O)(=O)OCc1cccs1: [CH2-]S(=O)(=O)OCc1cccs1, 2.583
[CH2]C(=O)OCOC[Si](C)(C)C: [CH2-]C(=O)OCOC[Si](C)(C)C, 2.014